Electron affinities of radicals (calculated, gas phase, 298.15 K, from a machine-learned potential, ±0.02 eV):

radical: anion | electron affinity (eV)
- CC(=O)[CH]c1ccco1: CC(=O)[CH-]c1ccco1 | 1.684
- C=CCC(C)[CH]C=O: C=CCC(C)[CH-]C=O | 1.896
- [CH2]C(=O)Cc1ccco1: [CH2-]C(=O)Cc1ccco1 | 2.046
- CSc1ccnc([NH])c1: CSc1ccnc([NH-])c1 | 2.154
- O=C[CH]NC(=O)NCO: O=C[CH-]NC(=O)NCO | 2.212
- C#CCC(Cl)CC[S]: C#CCC(Cl)CC[S-] | 2.425
- O=C([CH]Cl)CB(O)O: O=C([CH-]Cl)CB(O)O | 2.544
- O=S(=O)([CH]Br)NCF: O=S(=O)([CH-]Br)NCF | 2.573
- [O]CC(O)CC(F)(F)F: [O-]CC(O)CC(F)(F)F | 2.778
- O=Cc1ccc([S])o1: O=Cc1ccc([S-])o1 | 2.849
- [O]CNC(=O)NCC=O: O=CCNC(=O)NC[O-] | 2.883
- O=C([CH]B(O)O)CCl: O=C([CH-]B(O)O)CCl | 2.919
- [O]C(CO)CC(F)(F)F: [O-]C(CO)CC(F)(F)F | 2.926
- O=CCNC(=O)[N]CO: O=CCNC(=O)[N-]CO | 3.034
- O=CC[N]C(=O)NCO: O=CC[N-]C(=O)NCO | 3.149
- [C]#CCC(Cl)CCS: [C-]#CCC(Cl)CCS | 3.422
- [O]B(O)CC(=O)CCl: O=C(CCl)CB([O-])O | 3.606
- O=S(=O)(CBr)[N]CF: O=S(=O)(CBr)[N-]CF | 3.900